Bond dissociation enthalpies, calculated (gas phase, 298.15 K, some bonds left out, from a machine-learned potential, ±0.5 kcal/mol)

CC(O[N+](=O)[O-])c1ccc(C(F)(F)F)cc1

| bond | radicals formed | bond dissociation enthalpy (kcal/mol) |
| --- | --- | --- |
| C-F | CC(O[N+](=O)[O-])c1ccc([C](F)F)cc1 + [F] | 118.9 |
| C-H | CC(O[N+](=O)[O-])c1c[c]c(C(F)(F)F)cc1 + [H] | 114.4 |
| C-H | CC(O[N+](=O)[O-])c1[c]cc(C(F)(F)F)cc1 + [H] | 113.6 |
| C-C | CC(O[N+](=O)[O-])c1cc[c]cc1 + F[C](F)F | 110.4 |
| C-H | [CH2]C(O[N+](=O)[O-])c1ccc(C(F)(F)F)cc1 + [H] | 103.6 |
| C-O | C[CH]c1ccc(C(F)(F)F)cc1 + [O][N+](=O)[O-] | 71.2 |
| N-O | CC([O])c1ccc(C(F)(F)F)cc1 + O=[N+][O-] | 42.1 |

CC(O[N+](=O)[O-])c1cccs1

| bond | radicals formed | bond dissociation enthalpy (kcal/mol) |
| --- | --- | --- |
| C-H | CC(O[N+](=O)[O-])c1cc[c]s1 + [H] | 117.7 |
| C-H | CC(O[N+](=O)[O-])c1[c]ccs1 + [H] | 116.1 |
| C-H | CC(O[N+](=O)[O-])c1c[c]cs1 + [H] | 115.9 |
| C-H | [CH2]C(O[N+](=O)[O-])c1cccs1 + [H] | 103.5 |
| C-O | C[CH]c1cccs1 + [O][N+](=O)[O-] | 68.4 |
| N-O | CC([O])c1cccs1 + O=[N+][O-] | 42.8 |

CC(O[N+](=O)[O-])c1ccncc1

| bond | radicals formed | bond dissociation enthalpy (kcal/mol) |
| --- | --- | --- |
| C-H | CC(O[N+](=O)[O-])c1[c]cncc1 + [H] | 113.5 |
| C-H | CC(O[N+](=O)[O-])c1c[c]ncc1 + [H] | 107.6 |
| C-H | [CH2]C(O[N+](=O)[O-])c1ccncc1 + [H] | 103.8 |
| C-O | C[CH]c1ccncc1 + [O][N+](=O)[O-] | 71.8 |
| N-O | CC([O])c1ccncc1 + O=[N+][O-] | 42.0 |

CC([SiH3])O[N+](=O)[O-]

| bond | radicals formed | bond dissociation enthalpy (kcal/mol) |
| --- | --- | --- |
| C-H | [CH2]C([SiH3])O[N+](=O)[O-] + [H] | 100.2 |
| Si-H | CC([SiH2])O[N+](=O)[O-] + [H] | 92.7 |
| C-C | [CH3] + O=[N+]([O-])O[CH][SiH3] | 84.0 |
| C-O | C[CH][SiH3] + [O][N+](=O)[O-] | 77.6 |
| N-O | CC([O])[SiH3] + O=[N+][O-] | 33.9 |

CCC(C)O[N+](=O)[O-]

| bond | radicals formed | bond dissociation enthalpy (kcal/mol) |
| --- | --- | --- |
| C-H | [CH2]C(CC)O[N+](=O)[O-] + [H] | 102.8 |
| C-H | [CH2]CC(C)O[N+](=O)[O-] + [H] | 101.9 |
| C-H | C[CH]C(C)O[N+](=O)[O-] + [H] | 99.5 |
| C-C | [CH3] + [CH2]C(C)O[N+](=O)[O-] | 90.8 |
| C-O | C[CH]CC + [O][N+](=O)[O-] | 84.8 |
| N-O | CCC(C)[O] + O=[N+][O-] | 42.9 |

CCCCO[N+](=O)[O-]

| bond | radicals formed | bond dissociation enthalpy (kcal/mol) |
| --- | --- | --- |
| C-H | [CH2]CCCO[N+](=O)[O-] + [H] | 101.5 |
| C-H | CC[CH]CO[N+](=O)[O-] + [H] | 99.5 |
| C-H | C[CH]CCO[N+](=O)[O-] + [H] | 99.1 |
| C-C | [CH2]CC + [CH2]O[N+](=O)[O-] | 90.5 |
| C-C | [CH3] + [CH2]CCO[N+](=O)[O-] | 90.0 |
| C-C | [CH2]C + [CH2]CO[N+](=O)[O-] | 89.9 |
| C-O | [CH2]CCC + [O][N+](=O)[O-] | 83.6 |
| N-O | CCCC[O] + O=[N+][O-] | 41.7 |

CN(C)CCO[N+](=O)[O-]

| bond | radicals formed | bond dissociation enthalpy (kcal/mol) |
| --- | --- | --- |
| C-H | [CH2]N(C)CCO[N+](=O)[O-] + [H] | 93.0 |
| C-H | CN(C)[CH]CO[N+](=O)[O-] + [H] | 89.4 |
| C-O | [CH2]CN(C)C + [O][N+](=O)[O-] | 82.7 |
| C-C | [CH2]N(C)C + [CH2]O[N+](=O)[O-] | 81.6 |
| C-N | C[N]C + [CH2]CO[N+](=O)[O-] | 79.7 |
| C-N | [CH3] + C[N]CCO[N+](=O)[O-] | 78.5 |
| N-O | CN(C)CC[O] + O=[N+][O-] | 39.3 |

COC(=O)CCO[N+](=O)[O-]

| bond | radicals formed | bond dissociation enthalpy (kcal/mol) |
| --- | --- | --- |
| C-O | C[O] + O=[C]CCO[N+](=O)[O-] | 101.4 |
| C-H | [CH2]OC(=O)CCO[N+](=O)[O-] + [H] | 100.0 |
| C-H | COC(=O)[CH]CO[N+](=O)[O-] + [H] | 96.5 |
| C-C | CO[C]=O + [CH2]CO[N+](=O)[O-] | 93.8 |
| C-O | [CH3] + [O]C(=O)CCO[N+](=O)[O-] | 89.5 |
| C-C | [CH2]C(=O)OC + [CH2]O[N+](=O)[O-] | 86.1 |
| C-O | [CH2]CC(=O)OC + [O][N+](=O)[O-] | 82.5 |
| N-O | COC(=O)CC[O] + O=[N+][O-] | 41.4 |